## Computed bonds broken and formed (isolated molecules, 298.15 K, bond dissociation enthalpies in kJ/mol, ±2 kJ/mol)

NCC(=O)Cc1ccccc1 + CCl (chloromethane) → C (methane) + NCC(=O)Cc1ccc(Cl)cc1: ΔH -21.3 kJ/mol
  broken: H-C in NCC(=O)Cc1ccccc1 472.8, C-Cl in CCl (chloromethane) 349.7
  formed: H-C in C (methane) 438.0, C-Cl in NCC(=O)Cc1ccc(Cl)cc1 405.8

NCCC(=S)CCl + [H][H] (hydrogen) → CN (methylamine) + CC(=S)CCl: ΔH -29.5 kJ/mol
  broken: C-C in NCCC(=S)CCl 270.3, H-H in [H][H] (hydrogen) 435.4
  formed: C-H in CN (methylamine) 387.8, C-H in CC(=S)CCl 347.4